Conformers (calculated, gas phase, atoms numbered as in the SMILES, hydrogens last, from a machine-learned potential, ±0.1 kcal/mol):

CC(C)CNc1nnnc2nc3nonc3nc12

conformer: shape | relative energy (kcal/mol)
1: C1-C2-C4-N5 -175°; C2-C4-N5-C6 81°; C4-N5-C6-N7 2° | 0.00
2: C1-C2-C4-N5 61°; C2-C4-N5-C6 101°; C4-N5-C6-N7 0° | 0.53

NC(=O)[C@@H]1CCN(c2ccccc2)C1

1: H15-N1-C2-O3 -2°; N1-C2-C4-C5 79°; C6-N7-C8-C9 -25° | 0.00
2: H15-N1-C2-O3 0°; N1-C2-C4-C5 -128°; C6-N7-C8-C9 20° | 1.34
3: H15-N1-C2-O3 8°; N1-C2-C4-C5 -168°; C6-N7-C8-C9 6° | 1.94